## Reaction enthalpies from bond strengths (computed, gas phase, 298.15 K, bond dissociation enthalpies in kJ/mol, ±3 kJ/mol)

CCc1cccc(C=CC[N+](=O)[O-])c1 + bromine, BrBr → hydrogen bromide, Br + CC(Br)c1cccc(C=CC[N+](=O)[O-])c1: ΔH -51.1 kJ/mol
  broken: H-C in CCc1cccc(C=CC[N+](=O)[O-])c1 365.9, Br-Br in bromine, BrBr 192.5
  formed: H-Br in hydrogen bromide, Br 364.7, C-Br in CC(Br)c1cccc(C=CC[N+](=O)[O-])c1 244.8